# Enthalpies of homolysis of C=Cc1ccncc1C1CC1, calculated (gas phase, 298.15 K, ±0.02 eV)

bond: radicals formed, enthalpy of homolysis (eV)
C-H: C=Cc1ccncc1[C]1CC1 + hydrogen atom ([H]), 4.195
C-H: C=[C]c1ccncc1C1CC1 + hydrogen atom ([H]), 4.449
C-H: C=Cc1ccn[c]c1C1CC1 + hydrogen atom ([H]), 4.619
C-H: C=Cc1c[c]ncc1C1CC1 + hydrogen atom ([H]), 4.662
C-H: C=Cc1ccncc1C1[CH]C1 + hydrogen atom ([H]), 4.723
C-H: [CH]=Cc1ccncc1C1CC1 + hydrogen atom ([H]), 4.816
C-C: C=Cc1[c]cncc1 + [CH]1CC1, 4.843
C-H: C=Cc1[c]cncc1C1CC1 + hydrogen atom ([H]), 4.875
C-C: vinyl radical ([CH]=C) + [c]1ccncc1C1CC1, 4.933